A relaxed molecule, calculated positions (Å). Atoms in the order of the SMILES, hydrogens last

COc1ccc(/C=N/C(C)=O)cc1:

Bonds of each atom but hydrogen, with their lengths:
C1: O2 1.416, H14 1.090, H15 1.084, H16 1.091
O2: C1 1.416, C3 1.352
C3: O2 1.352, C4 1.402, C13 1.392
C4: C3 1.402, C5 1.378, H17 1.080
C5: C4 1.378, C6 1.403, H18 1.081
C6: C5 1.403, C7 1.456, C12 1.390
C7: C6 1.456, N8 1.279, H19 1.093
N8: C7 1.279, C9 1.418
C9: N8 1.418, C10 1.500, O11 1.209
C10: C9 1.500, H20 1.089, H21 1.088, H22 1.085
O11: C9 1.209
C12: C6 1.390, C13 1.393, H23 1.083
C13: C3 1.392, C12 1.393, H24 1.079

Double bonds: C7=N8, C9=O11
Aromatic bonds: C3:C4, C3:C13, C4:C5, C5:C6, C6:C12, C12:C13

24
COc1ccc(/C=N/C(C)=O)cc1
C -0.281 1.853 -4.372
O -0.183 0.562 -3.798
C -0.088 0.489 -2.451
C 0.017 -0.805 -1.923
C 0.120 -0.991 -0.562
C 0.120 0.111 0.307
C 0.242 -0.053 1.749
N 0.345 -1.198 2.310
C 0.512 -1.172 3.718
C -0.202 -2.292 4.416
O 1.207 -0.360 4.284
C 0.011 1.389 -0.228
C -0.092 1.592 -1.602
H -1.176 2.370 -4.025
H -0.342 1.699 -5.443
H 0.600 2.453 -4.138
H 0.018 -1.641 -2.607
H 0.203 -1.984 -0.143
H 0.246 0.861 2.349
H 0.262 -3.235 4.130
H -1.240 -2.333 4.092
H -0.138 -2.159 5.491
H 0.010 2.245 0.435
H -0.173 2.596 -1.988